# Calculated enthalpies of homolysis (gas phase, 298.15 K, ±0.02 eV)

## O=C(Cl)CS

| bond | radicals formed | enthalpy of homolysis (eV) |
| --- | --- | --- |
| C-S | [CH2]C(=O)Cl + [SH] (sulfanyl radical) | 2.946 |
| C-C | O=[C]Cl + [CH2]S | 3.389 |
| C-H | O=C(Cl)[CH]S + [H] (hydrogen atom) | 3.572 |
| C-Cl | O=[C]CS + [Cl] (chlorine atom) | 3.595 |
| S-H | O=C(Cl)C[S] + [H] (hydrogen atom) | 3.814 |

## C#CCC(=O)CBr

| bond | radicals formed | enthalpy of homolysis (eV) |
| --- | --- | --- |
| C-Br | C#CCC([CH2])=O + [Br] (bromine atom) | 2.692 |
| C-C | C#C[CH2] + O=[C]CBr | 3.078 |
| C-C | C#CC[C]=O + [CH2]Br | 3.574 |
| C-H | C#C[CH]C(=O)CBr + [H] (hydrogen atom) | 3.656 |
| C-H | C#CCC(=O)[CH]Br + [H] (hydrogen atom) | 4.001 |
| C-C | [C]#C + [CH2]C(=O)CBr | 5.104 |
| C-H | [C]#CCC(=O)CBr + [H] (hydrogen atom) | 5.802 |

## C#CCC(=O)CC(C)C

| bond | radicals formed | enthalpy of homolysis (eV) |
| --- | --- | --- |
| C-C | C#C[CH2] + CC(C)C[C]=O | 3.101 |
| C-C | C#CCC([CH2])=O + C[CH]C (isopropyl radical) | 3.565 |
| C-H | C#C[CH]C(=O)CC(C)C + [H] (hydrogen atom) | 3.658 |
| C-C | C#CC[C]=O + [CH2]C(C)C | 3.714 |
| C-C | C#CCC(=O)C[CH]C + [CH3] (methyl radical) | 3.840 |
| C-H | C#CCC(=O)[CH]C(C)C + [H] (hydrogen atom) | 3.972 |
| C-H | C#CCC(=O)C[C](C)C + [H] (hydrogen atom) | 4.198 |
| C-H | C#CCC(=O)CC([CH2])C + [H] (hydrogen atom) | 4.419 |
| C-C | [C]#C + [CH2]C(=O)CC(C)C | 5.131 |
| C-H | [C]#CCC(=O)CC(C)C + [H] (hydrogen atom) | 5.806 |

## C#CCC(=O)CC(N)=O

| bond | radicals formed | enthalpy of homolysis (eV) |
| --- | --- | --- |
| C-C | C#C[CH2] + NC(=O)C[C]=O | 3.149 |
| C-C | C#CCC([CH2])=O + N[C]=O | 3.533 |
| C-C | C#CC[C]=O + [CH2]C(N)=O | 3.565 |
| C-H | C#C[CH]C(=O)CC(N)=O + [H] (hydrogen atom) | 3.630 |
| C-H | C#CCC(=O)[CH]C(N)=O + [H] (hydrogen atom) | 3.946 |
| C-N | C#CCC(=O)C[C]=O + [NH2] (amino radical) | 4.348 |
| N-H | C#CCC(=O)CC([NH])=O + [H] (hydrogen atom) | 4.941 |
| C-C | [C]#C + [CH2]C(=O)CC(N)=O | 5.090 |
| C-H | [C]#CCC(=O)CC(N)=O + [H] (hydrogen atom) | 5.809 |

## C#CCC(=O)CCl

| bond | radicals formed | enthalpy of homolysis (eV) |
| --- | --- | --- |
| C-C | C#C[CH2] + O=[C]CCl | 3.094 |
| C-Cl | C#CCC([CH2])=O + [Cl] (chlorine atom) | 3.262 |
| C-C | C#CC[C]=O + [CH2]Cl | 3.499 |
| C-H | C#C[CH]C(=O)CCl + [H] (hydrogen atom) | 3.695 |
| C-H | C#CCC(=O)[CH]Cl + [H] (hydrogen atom) | 3.906 |
| C-C | [C]#C + [CH2]C(=O)CCl | 5.078 |
| C-H | [C]#CCC(=O)CCl + [H] (hydrogen atom) | 5.801 |

## C#CCC(=O)CN

| bond | radicals formed | enthalpy of homolysis (eV) |
| --- | --- | --- |
| C-C | C#C[CH2] + NC[C]=O | 3.077 |
| C-H | C#CCC(=O)[CH]N + [H] (hydrogen atom) | 3.244 |
| C-C | C#CC[C]=O + [CH2]N | 3.394 |
| C-N | C#CCC([CH2])=O + [NH2] (amino radical) | 3.466 |
| C-H | C#C[CH]C(=O)CN + [H] (hydrogen atom) | 3.703 |
| N-H | C#CCC(=O)C[NH] + [H] (hydrogen atom) | 4.348 |
| C-C | [C]#C + [CH2]C(=O)CN | 5.113 |
| C-H | [C]#CCC(=O)CN + [H] (hydrogen atom) | 5.794 |

## C#CCCC(=O)CCN

| bond | radicals formed | enthalpy of homolysis (eV) |
| --- | --- | --- |
| C-C | C#C[CH2] + [CH2]C(=O)CCN | 3.183 |
| C-C | C#CCCC([CH2])=O + [CH2]N | 3.392 |
| C-C | C#CC[CH2] + NCC[C]=O | 3.707 |
| C-C | C#CCC[C]=O + [CH2]CN | 3.731 |
| C-N | C#CCCC(=O)C[CH2] + [NH2] (amino radical) | 3.769 |
| C-H | C#C[CH]CC(=O)CCN + [H] (hydrogen atom) | 3.880 |
| C-H | C#CC[CH]C(=O)CCN + [H] (hydrogen atom) | 4.043 |
| C-H | C#CCCC(=O)[CH]CN + [H] (hydrogen atom) | 4.056 |
| C-H | C#CCCC(=O)C[CH]N + [H] (hydrogen atom) | 4.112 |
| N-H | C#CCCC(=O)CC[NH] + [H] (hydrogen atom) | 4.374 |
| C-C | [C]#C + [CH2]CC(=O)CCN | 5.427 |
| C-H | [C]#CCCC(=O)CCN + [H] (hydrogen atom) | 5.779 |

## C#CCCC(=O)CCO

| bond | radicals formed | enthalpy of homolysis (eV) |
| --- | --- | --- |
| C-C | C#C[CH2] + [CH2]C(=O)CCO | 3.173 |
| C-C | C#CCCC([CH2])=O + [CH2]O | 3.608 |
| C-C | C#CC[CH2] + O=[C]CCO | 3.729 |
| C-C | C#CCC[C]=O + [CH2]CO | 3.759 |
| C-H | C#C[CH]CC(=O)CCO + [H] (hydrogen atom) | 3.885 |
| C-H | C#CC[CH]C(=O)CCO + [H] (hydrogen atom) | 4.034 |
| C-H | C#CCCC(=O)[CH]CO + [H] (hydrogen atom) | 4.077 |
| C-H | C#CCCC(=O)C[CH]O + [H] (hydrogen atom) | 4.105 |
| C-O | C#CCCC(=O)C[CH2] + [OH] (hydroxyl radical) | 4.171 |
| O-H | C#CCCC(=O)CC[O] + [H] (hydrogen atom) | 4.670 |
| C-C | [C]#C + [CH2]CC(=O)CCO | 5.427 |
| C-H | [C]#CCCC(=O)CCO + [H] (hydrogen atom) | 5.783 |